Proton affinities, computed (isolated molecules, 298.15 K, ±0.02 eV)

C=C(C)CC(=O)OCC:

ion formed: atom, proton affinity (eV)
C=C(C)CC(=[OH+])OCC: O, 8.946
C=C(C)CC(=O)[OH+]CC: O, 8.123

C=CCC(=O)OCC:

C=CCC(=[OH+])OCC: O, 8.850
C=CCC(=O)[OH+]CC: O, 7.860

C=CCC(=O)OCC=O:

C=CCC(=[OH+])OCC=O: O, 8.701
C=CCC(=O)[OH+]CC=O: O, 8.015

C=CCC(=O)OCCN:

C=CCC(=O)OCC[NH3+]: N, 9.762